## Heats of reaction, computed (gas phase, 298.15 K, ±0.03 eV)

reaction                                                                             type                                             ΔH (eV)  ΔG (eV)
NCc1ccc(Cl)o1 + methane (C) ⇌ methylamine (CN) + Cc1ccc(Cl)o1                        exchange of groups with methane                  0.163    0.081
NCc1ccc(Cl)o1 + nitric acid (O[N+](=O)[O-]) ⇌ NCc1oc(Cl)cc1[N+](=O)[O-] + water (O)  nitration of the aromatic ring with nitric acid  -1.186   -1.112